## Calculated bond dissociation enthalpy by substituent (gas phase, 298.15 K, ±2 kJ/mol)

{"substituent": "4-methoxyphenyl", "molecule": "COc1ccc(CCC(Br)c2ccco2)cc1", "product": "[CH2]c1ccc(OC)cc1 + [CH2]C(Br)c1ccco1", "bond_dissociation_enthalpy_kj_per_mol": 321}
{"substituent": "dimethylphosphino", "molecule": "CP(C)CCC(Br)c1ccco1", "product": "[CH2]P(C)C + [CH2]C(Br)c1ccco1", "bond_dissociation_enthalpy_kj_per_mol": 347}
{"substituent": "methyl", "molecule": "CCCC(Br)c1ccco1", "product": "[CH2]C + [CH2]C(Br)c1ccco1", "bond_dissociation_enthalpy_kj_per_mol": 365}
{"substituent": "2-oxopropyl", "molecule": "CC(=O)CCCC(Br)c1ccco1", "product": "[CH2]CC(C)=O + [CH2]C(Br)c1ccco1", "bond_dissociation_enthalpy_kj_per_mol": 369}
{"substituent": "H", "molecule": "CCC(Br)c1ccco1", "product": "[CH3] + [CH2]C(Br)c1ccco1", "bond_dissociation_enthalpy_kj_per_mol": 369}
{"substituent": "methoxymethyl", "molecule": "COCCCC(Br)c1ccco1", "product": "[CH2]COC + [CH2]C(Br)c1ccco1", "bond_dissociation_enthalpy_kj_per_mol": 372}

{"substituent": "dihydroxyboryl", "molecule": "OB(O)COCOc1ccccc1", "product": "[O]CB(O)O + [CH2]Oc1ccccc1", "bond_dissociation_enthalpy_kj_per_mol": 365}
{"substituent": "chloro", "molecule": "ClCOCOc1ccccc1", "product": "[O]CCl + [CH2]Oc1ccccc1", "bond_dissociation_enthalpy_kj_per_mol": 372}
{"substituent": "phenoxy", "molecule": "c1ccc(OCOCOc2ccccc2)cc1", "product": "[CH2]Oc1ccccc1 + [O]COc1ccccc1", "bond_dissociation_enthalpy_kj_per_mol": 372}
{"substituent": "H", "molecule": "COCOc1ccccc1", "product": "C[O] + [CH2]Oc1ccccc1", "bond_dissociation_enthalpy_kj_per_mol": 374}
{"substituent": "mercapto", "molecule": "SCOCOc1ccccc1", "product": "[O]CS + [CH2]Oc1ccccc1", "bond_dissociation_enthalpy_kj_per_mol": 374}
{"substituent": "carboxymethyl", "molecule": "O=C(O)CCOCOc1ccccc1", "product": "[O]CCC(=O)O + [CH2]Oc1ccccc1", "bond_dissociation_enthalpy_kj_per_mol": 377}
{"substituent": "methoxycarbonyl", "molecule": "COC(=O)COCOc1ccccc1", "product": "COC(=O)C[O] + [CH2]Oc1ccccc1", "bond_dissociation_enthalpy_kj_per_mol": 382}